Bond strengths, calculated (gas phase, 298.15 K, machine-learned potential, ±2 kJ/mol)

**Nc1ccc(N)c(C#CC(O)c2ccccn2)c1**

bond: radicals formed | bond dissociation enthalpy (kJ/mol)
- C-H: Nc1ccc(N)c(C#C[C](O)c2ccccn2)c1 + [H] | 290
- C-O: Nc1ccc(N)c(C#C[CH]c2ccccn2)c1 + [OH] | 302
- C-C: Nc1ccc(N)c(C#C[CH]O)c1 + [c]1ccccn1 | 347
- N-H: [NH]c1ccc(N)c(C#CC(O)c2ccccn2)c1 + [H] | 361
- N-H: [NH]c1ccc(N)cc1C#CC(O)c1ccccn1 + [H] | 363
- C-C: [C]#Cc1cc(N)ccc1N + O[CH]c1ccccn1 | 380
- C-N: [NH2] + Nc1cc[c]cc1C#CC(O)c1ccccn1 | 431
- C-N: Nc1cc[c]c(C#CC(O)c2ccccn2)c1 + [NH2] | 446
- C-H: Nc1ccc(N)c(C#CC(O)c2ccc[c]n2)c1 + [H] | 453
- O-H: Nc1ccc(N)c(C#CC([O])c2ccccn2)c1 + [H] | 460
- C-H: Nc1ccc(N)c(C#CC(O)c2c[c]ccn2)c1 + [H] | 470
- C-H: Nc1[c]cc(N)c(C#CC(O)c2ccccn2)c1 + [H] | 473
- C-H: Nc1c[c]c(N)c(C#CC(O)c2ccccn2)c1 + [H] | 473
- C-H: Nc1ccc(N)c(C#CC(O)c2cc[c]cn2)c1 + [H] | 477
- C-H: Nc1ccc(N)c(C#CC(O)c2[c]cccn2)c1 + [H] | 478
- C-H: Nc1[c]c(C#CC(O)c2ccccn2)c(N)cc1 + [H] | 478
- C-C: Nc1[c]cc(N)cc1 + [C]#CC(O)c1ccccn1 | 598

**Nc1ccc(NO)cn1**

- N-O: [NH]c1ccc(N)nc1 + [OH] | 192
- O-H: Nc1ccc(N[O])cn1 + [H] | 295
- N-H: Nc1ccc([N]O)cn1 + [H] | 299
- C-N: Nc1cc[c]cn1 + [NH]O | 351
- N-H: [NH]c1ccc(NO)cn1 + [H] | 383
- C-N: [NH2] + ONc1cc[c]nc1 | 437
- C-H: Nc1ccc(NO)[c]n1 + [H] | 448
- C-H: Nc1[c]cc(NO)cn1 + [H] | 472
- C-H: Nc1c[c]c(NO)cn1 + [H] | 473